# Calculated conformers of CC(C)(C)c1c[nH]c(CN)n1 (gas phase, atoms numbered as in the SMILES, hydrogens last, from a machine-learned potential, ±0.004 eV)

conformer	shape	relative energy (eV)
1	C1-C2-C5-C6 -118°; N7-C8-C9-N10 28°; C8-C9-N10-H25 75°	0.000
2	C1-C2-C5-C6 0°; N7-C8-C9-N10 -180°; C8-C9-N10-H25 -56°	0.085
3	C1-C2-C5-C6 1°; N7-C8-C9-N10 -117°; C8-C9-N10-H25 -57°	0.089
4	C1-C2-C5-C6 -56°; N7-C8-C9-N10 137°; C8-C9-N10-H25 -60°	0.175